## Electron affinities of radicals, calculated (isolated molecules, 298.15 K, machine-learned potential, ±2 kJ/mol)

| radical | anion | electron affinity (kJ/mol) |
| --- | --- | --- |
| CC1CCN(C[NH])C1 | CC1CCN(C[NH-])C1 | 99 |
| [NH]Cc1cncc(C(N)=O)c1 | [NH-]Cc1cncc(C(N)=O)c1 | 142 |
| C=CC1[CH]C(=O)N(C(C)(C)C)C1 | C=CC1[CH-]C(=O)N(C(C)(C)C)C1 | 162 |
| N#Cc1ccc(-c2cccc(C[S])c2)cc1 | N#Cc1ccc(-c2cccc(C[S-])c2)cc1 | 245 |
| O=C([CH]C(F)(F)F)C=CCCl | O=C(C=CCCl)[CH-]C(F)(F)F | 297 |
| [NH]C(=O)c1cncc(CN)c1 | [NH-]C(=O)c1cncc(CN)c1 | 320 |
| OCCC1=NN=C[N]1 | OCCc1nnc[n-]1 | 349 |
| COC(=O)c1ccc2c(c1)[N]C(F)=N2 | COC(=O)c1ccc2nc(F)[n-]c2c1 | 360 |